Calculated positions (Å) and forces (eV/Å, ±0.009), a distorted molecule. Atoms in the order of the SMILES, hydrogens last

CC(=O)c1ccc(B(O)O)cc1

Energy above the relaxed shape: 4.110 eV

21
positions, forces
C 3.489 0.557 0.901 3.589 6.142 -3.203
C 2.848 0.053 -0.279 -7.517 3.069 7.288
O 3.186 -0.290 -1.282 6.288 -3.208 -9.126
C 1.362 0.066 -0.177 -3.546 -3.469 -3.145
C 0.603 -0.637 -1.306 1.175 3.008 0.035
C -0.824 -0.586 -1.305 4.893 -1.025 -0.858
C -1.505 -0.275 -0.221 -2.622 1.130 4.494
B -3.099 -0.345 0.004 3.789 -1.987 -8.665
O -3.805 -0.005 0.936 -2.453 2.522 7.943
O -3.719 -0.690 -1.189 7.375 0.360 -0.492
C -0.778 0.181 0.872 -3.481 1.366 2.887
C 0.559 0.373 0.882 1.795 0.740 0.775
H 3.394 0.053 1.714 -1.151 -3.416 4.962
H 3.215 1.709 1.178 0.500 -2.792 -1.026
H 4.549 0.509 0.632 0.220 0.484 0.433
H 1.148 -0.808 -2.311 -0.913 -0.058 2.045
H -1.255 -0.887 -2.163 -1.709 -1.031 -2.682
H -4.736 -0.031 1.005 -0.869 -0.133 -0.294
H -4.569 -0.814 -1.222 -7.077 -0.902 -0.079
H -1.451 0.561 1.799 1.902 -1.052 -2.005
H 1.071 0.814 1.713 -0.188 0.253 0.715